**Vibrations (computed, gas phase, harmonic)**

C[P@](CC=O)O[C@H](C(=O)[C@H](F)NO)c1ccncc1, C11H14FN2O4P

Vibrational wavenumbers, cm⁻¹: 26, 28, 46, 58, 60, 92, 106, 118, 121, 157, 170, 187, 204, 220, 231, 248, 261, 270, 299, 340, 361, 382, 410, 449, 516, 524, 574, 590, 628, 668, 675, 723, 730, 748, 794, 798, 821, 836, 851, 888, 889, 896, 914, 933, 979, 983, 1001, 1004, 1007, 1008, 1031, 1085, 1092, 1109, 1140, 1179, 1195, 1209, 1228, 1242, 1256, 1300, 1323, 1332, 1360, 1374, 1395, 1427, 1445, 1455, 1459, 1465, 1474, 1496, 1530, 1613, 1645, 1747, 1797, 2966, 3032, 3064, 3081, 3114, 3122, 3136, 3140, 3175, 3177, 3205, 3209, 3499, 3601
Zero-point energy: 156.9 kcal/mol
Entropy at 298.15 K (vibrations below 60 cm^-1 counted as 60): 602.5 J/(mol K)
Rotational constants (GHz): 0.530, 0.253, 0.195

C[P@](CC=O)O[C@@H](C(=O)[C@H](F)NO)c1ccncc1, C11H14FN2O4P

Vibrational wavenumbers, cm⁻¹: 17, 20, 22, 30, 50, 58, 73, 86, 104, 115, 148, 177, 192, 203, 220, 241, 252, 282, 305, 335, 340, 347, 382, 422, 476, 497, 504, 546, 588, 656, 672, 674, 719, 739, 754, 807, 832, 838, 854, 879, 887, 892, 912, 932, 977, 983, 1004, 1008, 1013, 1038, 1074, 1091, 1101, 1116, 1167, 1180, 1201, 1208, 1224, 1241, 1253, 1300, 1319, 1330, 1354, 1367, 1385, 1403, 1419, 1439, 1445, 1457, 1476, 1510, 1530, 1616, 1644, 1770, 1783, 2937, 3034, 3040, 3045, 3047, 3119, 3125, 3146, 3176, 3178, 3202, 3204, 3511, 3832
Zero-point energy: 156.0 kcal/mol
Entropy at 298.15 K (vibrations below 60 cm^-1 counted as 60): 623.9 J/(mol K)
Rotational constants (GHz): 0.401, 0.238, 0.192

C[P@](CC=O)O[C@@H](C(=O)[C@@H](F)NO)c1ccncc1, C11H14FN2O4P

Vibrational wavenumbers, cm⁻¹: 11, 26, 30, 38, 48, 56, 70, 92, 114, 125, 146, 174, 183, 210, 232, 249, 254, 266, 301, 332, 349, 381, 388, 435, 477, 490, 500, 573, 588, 630, 641, 674, 720, 740, 773, 805, 819, 841, 864, 883, 892, 899, 916, 919, 984, 986, 1006, 1008, 1018, 1028, 1076, 1091, 1101, 1113, 1172, 1177, 1206, 1216, 1224, 1238, 1247, 1288, 1333, 1334, 1357, 1373, 1388, 1400, 1419, 1442, 1445, 1455, 1470, 1505, 1528, 1614, 1642, 1759, 1796, 2957, 3038, 3043, 3043, 3048, 3114, 3134, 3146, 3175, 3177, 3192, 3200, 3516, 3835
Zero-point energy: 156.1 kcal/mol
Entropy at 298.15 K (vibrations below 60 cm^-1 counted as 60): 621.4 J/(mol K)
Rotational constants (GHz): 0.458, 0.238, 0.182

CP(C)Cc1nnc(N)cc1OCC/N=N/[C@H]1CCCCS1, C14H24N5OPS

Vibrational wavenumbers, cm⁻¹: 7, 16, 19, 36, 54, 66, 71, 82, 97, 128, 152, 174, 193, 196, 208, 224, 231, 246, 257, 284, 303, 315, 327, 340, 349, 370, 384, 401, 423, 435, 474, 486, 502, 539, 545, 590, 598, 648, 660, 692, 693, 720, 724, 741, 758, 773, 790, 817, 826, 837, 838, 862, 865, 903, 915, 926, 939, 971, 980, 998, 1012, 1049, 1054, 1076, 1086, 1089, 1102, 1104, 1139, 1163, 1175, 1182, 1196, 1208, 1231, 1254, 1257, 1265, 1274, 1294, 1303, 1313, 1315, 1332, 1335, 1335, 1366, 1375, 1383, 1395, 1410, 1445, 1454, 1462, 1464, 1472, 1476, 1479, 1481, 1483, 1489, 1498, 1500, 1528, 1596, 1619, 1634, 1655, 3021, 3024, 3026, 3032, 3033, 3035, 3038, 3054, 3061, 3065, 3079, 3084, 3091, 3105, 3109, 3112, 3122, 3124, 3127, 3131, 3134, 3204, 3571, 3686
Zero-point energy: 240.0 kcal/mol
Entropy at 298.15 K (vibrations below 60 cm^-1 counted as 60): 677.8 J/(mol K)
Rotational constants (GHz): 0.519, 0.082, 0.076

C=CCCC(=O)/C=C/C(C)(C)C, C11H18O

Vibrational wavenumbers, cm⁻¹: 30, 44, 72, 75, 99, 127, 156, 184, 228, 234, 283, 305, 311, 322, 341, 377, 416, 428, 480, 522, 570, 647, 650, 782, 784, 853, 870, 935, 948, 949, 953, 964, 964, 997, 1016, 1025, 1051, 1052, 1080, 1123, 1188, 1225, 1230, 1244, 1297, 1307, 1315, 1320, 1330, 1342, 1398, 1402, 1404, 1429, 1461, 1466, 1487, 1492, 1492, 1494, 1510, 1511, 1526, 1689, 1695, 1732, 3026, 3028, 3030, 3034, 3053, 3070, 3103, 3103, 3106, 3110, 3111, 3114, 3115, 3133, 3135, 3146, 3186, 3235
Zero-point energy: 165.9 kcal/mol
Entropy at 298.15 K (vibrations below 60 cm^-1 counted as 60): 501.5 J/(mol K)
Rotational constants (GHz): 1.695, 0.348, 0.313